Geometry (computed, gas phase, Å, at the energy minimum)

CN(C)[C@@H]1CC[C@H](C(F)(F)F)N1C(=O)N[C@H]1CCSC1, C12H20F3N3OS:

Rotational constants (GHz): 0.513, 0.180, 0.154

40
C12H20F3N3OS
H -1.150 -1.906 -2.580
F 3.878 -1.040 -2.605
N -0.039 0.463 1.260
H -2.584 0.145 -2.845
H -0.360 1.366 -3.508
F 2.939 -1.881 -0.855
C 2.167 0.225 -1.617
C 1.139 0.340 0.584
S -0.349 -0.823 5.033
O 2.238 0.412 1.106
H 0.794 1.095 3.032
C -0.025 0.455 2.705
H 2.960 0.739 -1.076
H -1.971 -2.297 -1.064
H 0.072 -0.343 -3.436
H -0.858 0.108 0.774
H 1.220 -1.248 3.246
H -0.682 1.557 5.257
H -2.737 1.229 -1.447
C 0.211 0.623 -2.956
C -2.587 0.193 -1.748
H 1.830 2.035 -2.707
F 1.889 -1.862 -2.730
C -0.231 0.551 -1.489
H -2.221 0.687 5.260
C 1.696 0.967 -2.869
H -1.506 2.010 3.033
C -1.246 0.754 4.786
N 0.982 0.134 -0.786
N -1.358 -0.317 -1.163
H -2.161 0.374 2.872
H -3.427 -0.397 -1.387
C -1.337 0.963 3.283
C -1.158 -1.720 -1.500
C 2.718 -1.153 -1.944
C 0.180 -0.940 3.298
H -0.527 1.549 -1.144
H -0.217 -2.067 -1.081
H -0.439 -1.663 2.766
H 2.257 0.687 -3.757

CN(C)[C@@H]1CC[C@@H]([C@@H](O)c2ccccn2)C1, C13H20N2O:

Rotational constants (GHz): 1.004, 0.285, 0.256

36
C13H20N2O
H -1.410 1.843 -4.757
H 3.247 -1.233 2.895
H -0.381 0.722 0.434
C -1.331 0.433 -3.142
C 0.137 -1.033 -0.776
C 2.672 -0.378 3.241
H 1.248 0.770 -0.243
H 0.274 -0.815 2.131
H 1.925 -0.730 3.970
H 1.909 -2.581 1.664
C -3.037 2.077 -1.812
C 1.416 1.522 2.592
H -3.718 2.701 -1.249
H -0.657 -0.251 -3.638
H -1.525 -1.959 -1.765
H -2.652 -0.461 0.141
N 2.060 0.309 2.116
C -2.623 2.443 -3.081
H 3.350 0.304 3.750
H -0.210 -2.757 0.473
C -1.356 -1.094 -1.113
H 1.007 2.086 1.756
H 2.151 2.147 3.097
H 0.983 -3.062 -0.792
H -2.977 3.361 -3.526
C -1.751 1.597 -3.761
C 1.095 -0.549 1.440
H 0.598 1.308 3.299
C -1.797 0.148 -1.858
H 0.682 -0.902 -1.714
H 2.620 -1.606 0.369
C 1.690 -1.844 0.893
C 0.620 -2.319 -0.083
O -2.116 -1.265 0.059
N -2.637 0.952 -1.207
C 0.492 0.115 0.194

CN(C)[C@@H]1CC[C@@H]([C@H](O)c2ccccn2)C1, C13H20N2O:

Rotational constants (GHz): 1.520, 0.234, 0.228

36
C13H20N2O
H -0.021 -0.634 -1.397
C -0.672 0.029 -0.824
H 0.417 -1.423 2.154
C 0.747 1.056 0.891
C -0.300 -0.059 0.664
C -0.804 -2.510 0.792
O 1.436 -1.722 0.416
H 0.377 1.790 1.608
H 1.682 0.647 1.268
C -2.608 -4.454 0.152
H 3.342 2.885 -0.140
H 1.748 1.248 -1.015
N -0.487 -3.386 -0.160
C -0.377 1.477 -1.196
H 1.591 4.870 -1.477
H -2.229 -1.831 2.253
H 0.375 3.777 -2.133
C 2.496 3.354 0.388
H -1.146 2.145 -0.798
C -2.932 -3.541 1.152
H 2.097 3.361 -2.262
C -1.376 -4.337 -0.470
C -2.018 -2.555 1.479
H 1.247 -2.481 -0.156
H -3.291 -5.240 -0.134
C 1.331 3.822 -1.618
N 1.240 3.173 -0.321
C 0.226 -1.437 1.075
H 2.703 4.419 0.489
H -1.185 0.149 1.269
H 2.434 2.923 1.384
C 0.935 1.755 -0.465
H -0.315 1.628 -2.272
H -1.080 -5.029 -1.246
H -1.703 -0.266 -1.018
H -3.880 -3.603 1.668